Computed reaction thermochemistry (gas phase, 298.15 K, ±3 kJ/mol)

reaction: heat of reaction (kJ/mol) | Gibbs energy of reaction (kJ/mol)
O=S(=O)(c1c[nH]cn1)c1ccnc2c1NCCC2 + ClCl -> O=S(=O)(c1c[nH]c(Cl)n1)c1ccnc2c1NCCC2 + Cl: -110 | -105
CSC1CCCCC1C=O + C -> C=O + CSC1CCCCC1C: 44 | 38
O=C(O)c1cc(O)cc([N+](=O)[O-])c1 + C -> Cc1cc(O)cc([N+](=O)[O-])c1 + O=CO: 33 | 22
C=CCOc1cccc(C=O)c1 + BrBr -> O=Cc1cccc(OCC(Br)CBr)c1: -119 | -67
C=Cc1cccnc1CC + O -> CCc1ncccc1CCO: -33 | 15
OCC1CCCC(F)O1 -> C=C1CCCC(F)O1 + O: 36 | -11
COC(=O)CNc1cccc(Cl)c1 + ClCl -> COC(=O)C(Cl)Nc1cccc(Cl)c1 + Cl: -125 | -122
CC(=O)NC(Br)CCN + Cl -> CC(=O)NC(Cl)CCN + Br: 9 | 9